A distorted molecule, calculated forces (kcal/mol/Å, ±0.2) and positions (Å). Atoms in the order of the SMILES, hydrogens last

**CC[C@@H]1N[C@H]1c1ccco1**

Energy above the relaxed shape: 117.7 kcal/mol

Forces:
C1 -125.3 122.4 -58.7
C2 50.0 61.7 -147.6
C3 -48.1 -104.1 192.0
N4 159.8 231.1 -191.8
C5 -18.2 37.1 -76.0
C6 3.6 6.5 19.6
C7 39.8 -8.6 60.8
C8 -109.4 -120.1 -166.4
C9 76.2 167.1 -92.7
O10 -34.4 -134.5 101.5
H11 51.9 11.3 1.3
H12 12.2 5.9 20.8
H13 44.4 -127.6 49.4
H14 -4.4 1.8 9.2
H15 5.5 -56.7 12.6
H16 -0.1 56.3 -44.4
H17 -106.4 -156.6 168.4
H18 -31.5 -56.8 4.9
H19 12.7 64.1 -10.0
H20 25.9 65.2 130.2
H21 -4.3 -65.3 16.9

Positions:
C1 0.036 -1.249 -3.236
C2 0.429 -0.127 -2.272
C3 0.049 -0.314 -0.978
N4 -1.371 -0.142 -0.572
C5 -0.225 0.772 0.007
C6 0.035 0.671 1.381
C7 0.339 1.525 2.340
C8 0.553 0.827 3.609
C9 -0.086 -0.485 3.395
O10 -0.147 -0.485 1.879
H11 -1.168 -1.300 -3.259
H12 0.245 -1.159 -4.321
H13 0.175 -2.145 -2.914
H14 1.529 -0.064 -2.350
H15 0.110 0.968 -2.639
H16 0.390 -1.323 -0.363
H17 -1.825 -0.653 -0.050
H18 0.006 1.893 -0.331
H19 0.621 2.488 2.208
H20 0.674 1.346 4.400
H21 -0.018 -1.287 4.011